Enthalpies of isomers, calculated (gas phase, 298.15 K)

C12H13ClO2 (±0.011 eV)

| isomer | enthalpy above the lowest of these (eV) |
| --- | --- |
| O=C1[C@H](CO)CC[C@@H]1c1ccc(Cl)cc1 | 0.017 |
| O=C1[C@H](CO)CC[C@H]1c1ccc(Cl)cc1 | 0.000 |

C8H4F3NO (±0.02 eV)

| isomer | enthalpy above the lowest of these (eV) |
| --- | --- |
| [O-][N+]#Cc1ccc(C(F)(F)F)cc1 | 2.142 |
| N#Cc1cccc(OC(F)(F)F)c1 | 0.030 |
| N#Cc1ccc(OC(F)(F)F)cc1 | 0.000 |